Enthalpies of isomers of C5H8S (computed, gas phase, 298.15 K, ±0.3 kcal/mol)

isomer: relative enthalpy (kcal/mol)
CC=C=CSC: 13.8
S/C=C\C1CC1: 9.8
C=CC/C=C\S: 4.0
C=C/C=C/CS: 0.0